Computed conformers of CP(C)CC#CC=O (isolated molecules, atoms numbered as in the SMILES, hydrogens last, ±0.1 kcal/mol)

conformer	shape	ΔE (kcal/mol)
1	C1-P2-C4-C5 51°	0.00
2	C1-P2-C4-C5 68°	1.03